## Enthalpies of isomers, calculated (gas phase, 298.15 K)

### C4H5ClN4O2 (±2 kJ/mol)

{"isomer": "COC(=O)Cn1nnnc1Cl", "enthalpy_above_the_lowest_of_these_kj_per_mol": 0.0}
{"isomer": "O=[N+]([O-])[C@@H](Cl)Nc1cc[nH]n1", "enthalpy_above_the_lowest_of_these_kj_per_mol": 170.0}

### C5H9NO2 (±0.8 kJ/mol)

{"isomer": "NCC/C(O)=C/C=O", "enthalpy_above_the_lowest_of_these_kj_per_mol": 0.0}
{"isomer": "NCC/C(O)=C\\C=O", "enthalpy_above_the_lowest_of_these_kj_per_mol": 18.3}

### C10H13N5O4S (±1.3 kJ/mol)

{"isomer": "NS(=O)(=O)[C@@H]1C[C@H](/C=N/c2nnccc2C(=O)O)CN1", "enthalpy_above_the_lowest_of_these_kj_per_mol": 0.0}
{"isomer": "NS(=O)(=O)[C@@H]1C[C@@H](/C=N/c2nnccc2C(=O)O)CN1", "enthalpy_above_the_lowest_of_these_kj_per_mol": 20.6}
{"isomer": "NS(=O)(=O)[C@@H]1C[C@H](/C=N\\c2nnccc2C(=O)O)CN1", "enthalpy_above_the_lowest_of_these_kj_per_mol": 25.7}
{"isomer": "NS(=O)(=O)[C@@H]1C[C@@H](/C=N\\c2nnccc2C(=O)O)CN1", "enthalpy_above_the_lowest_of_these_kj_per_mol": 27.6}

### C10H11FO (±2 kJ/mol)

{"isomer": "CC[C@@H](C=O)c1ccc(F)cc1", "enthalpy_above_the_lowest_of_these_kj_per_mol": 0.0}
{"isomer": "COc1ccc(/C(C)=C/F)cc1", "enthalpy_above_the_lowest_of_these_kj_per_mol": 70.2}
{"isomer": "FC/C=C/COc1ccccc1", "enthalpy_above_the_lowest_of_these_kj_per_mol": 88.8}
{"isomer": "F/C=C/OCCc1ccccc1", "enthalpy_above_the_lowest_of_these_kj_per_mol": 100.5}

### C6H10O3S (±0.8 kJ/mol)

{"isomer": "COC[C@@H]1COC(=O)[C@H]1S", "enthalpy_above_the_lowest_of_these_kj_per_mol": 0.0}
{"isomer": "COC[C@@H]1COC(=O)[C@@H]1S", "enthalpy_above_the_lowest_of_these_kj_per_mol": 4.0}

### C13H15NO2 (±1.1 kJ/mol)

{"isomer": "C=CC/C(O)=C/C(=O)Cc1ccc(N)cc1", "enthalpy_above_the_lowest_of_these_kj_per_mol": 0.0}
{"isomer": "C=CC/C(O)=C\\C(=O)Cc1ccc(N)cc1", "enthalpy_above_the_lowest_of_these_kj_per_mol": 39.9}

### C7H12O2S (±0.8 kJ/mol)

{"isomer": "COC(=O)C/C=C/CSC", "enthalpy_above_the_lowest_of_these_kj_per_mol": 0.0}
{"isomer": "COC(=O)C/C=C\\CSC", "enthalpy_above_the_lowest_of_these_kj_per_mol": 5.9}

### C15H20N2O2 (±1.2 kJ/mol)

{"isomer": "CO[C@@H]1C[C@H]1NC(=O)Nc1cccc2c1CCCC2", "enthalpy_above_the_lowest_of_these_kj_per_mol": 0.0}
{"isomer": "CO[C@@H]1C[C@@H]1NC(=O)Nc1cccc2c1CCCC2", "enthalpy_above_the_lowest_of_these_kj_per_mol": 2.8}